Isomers, computed (gas phase, 298.15 K)

**C7H9NO2S (±0.2 kcal/mol)**

isomer: ΔH relative to the lowest isomer listed (kcal/mol)
CCOc1cc(/C=N/O)cs1: 0.0
CCOc1cc(/C=N\O)cs1: 1.5

**C13H18BrN3O2S (±0.9 kcal/mol)**

CS[C@@H]1Cc2c(C(C)=O)cnc(CN)c2[C@](Br)(CN)O1: 0.0
Br[C@@H]1CC[C@@H]2O[C@@H](OCc3ccncn3)SCC[C@H]2N1: 5.4
CCOc1ccnc(CO[C@@H]2CN[C@@H]3SCN[C@@]32Br)c1: 18.9

**C10H17NO2 (±0.2 kcal/mol)**

CC(=O)NCC(=O)/C=C/C(C)(C)C: 0.0
CC(=O)NCC(=O)/C=C\C(C)(C)C: 5.5

**C12H17N3O4S (±0.3 kcal/mol)**

CS[C@@H]1C[C@@H](OCC2CCC2)O[C@@H]1C(=O)c1nnno1: 0.0
CS[C@@H]1C[C@@H](OCC2CCC2)O[C@H]1C(=O)c1nnno1: 0.1
CS[C@@H]1C[C@H](OCC2CCC2)O[C@H]1C(=O)c1nnno1: 1.1
CS[C@@H]1C[C@H](OCC2CCC2)O[C@@H]1C(=O)c1nnno1: 1.9

**C14H27FN2O (±0.3 kcal/mol)**

CO[C@@H]1CC[C@@H](C[C@H]2CCCCN2)[C@@H](CN)[C@@H]1F: 0.0
CO[C@@H]1CC[C@@H](C[C@@H]2CCCCN2)[C@@H](CN)[C@H]1F: 0.5
CO[C@@H]1CC[C@@H](C[C@H]2CCCCN2)[C@H](CN)[C@@H]1F: 1.7
CO[C@@H]1CC[C@@H](C[C@@H]2CCCCN2)[C@@H](CN)[C@@H]1F: 4.9

**C12H14S (±0.2 kcal/mol)**

CS/C=C\c1cccc(C2CC2)c1: 0.0
CS/C=C/c1cccc(C2CC2)c1: 0.2

**C13H14BrN3O3 (±0.9 kcal/mol)**

C[C@@H](n1ccc(NC(=O)c2ccccc2)n1)C(O)(O)Br: 0.0
CC(=O)N[C@@]1(C(=O)Oc2cc(Br)ncn2)CC[C@@H]2C[C@@H]21: 12.3
COc1ccc2nnc(Br)nc2c1O[C@@H]1CCCOC1: 65.7

**C12H14S2 (±0.2 kcal/mol)**

C=C[C@@H](S)S/C=C/c1ccc(C)cc1: 0.0
C=C[C@@H](S)S/C=C\c1ccc(C)cc1: 0.6